Computed conformers (isolated molecules, atoms numbered as in the SMILES, hydrogens last, ±0.4 kJ/mol):

C#CC[C@@](O)(CCC#N)OC

conformer: shape, ΔE (kJ/mol)
- 1: C2-C3-C4-O5 49°; C3-C4-O5-H15 -47°; C3-C4-C6-C7 63°; C4-C6-C7-C8 175°; C3-C4-O10-C11 177°, 0.0
- 2: C2-C3-C4-O5 -71°; C3-C4-O5-H15 174°; C3-C4-C6-C7 164°; C4-C6-C7-C8 58°; C3-C4-O10-C11 59°, 0.2
- 3: C2-C3-C4-O5 -178°; C3-C4-O5-H15 -177°; C3-C4-C6-C7 -55°; C4-C6-C7-C8 -170°; C3-C4-O10-C11 51°, 1.8
- 4: C2-C3-C4-O5 167°; C3-C4-O5-H15 175°; C3-C4-C6-C7 69°; C4-C6-C7-C8 174°; C3-C4-O10-C11 53°, 2.8
- 5: C2-C3-C4-O5 175°; C3-C4-O5-H15 -175°; C3-C4-C6-C7 179°; C4-C6-C7-C8 -179°; C3-C4-O10-C11 50°, 3.0

OCCc1ccc(F)s1

- 1: H10-O1-C2-C3 57°; O1-C2-C3-C4 -61°; C2-C3-C4-C5 93°, 0.0
- 2: H10-O1-C2-C3 -167°; O1-C2-C3-C4 70°; C2-C3-C4-C5 126°, 4.5
- 3: H10-O1-C2-C3 -180°; O1-C2-C3-C4 -179°; C2-C3-C4-C5 109°, 5.6
- 4: H10-O1-C2-C3 -69°; O1-C2-C3-C4 -176°; C2-C3-C4-C5 107°, 6.7
- 5: H10-O1-C2-C3 173°; O1-C2-C3-C4 -68°; C2-C3-C4-C5 79°, 7.7

NCc1cc(N)cs1

- 1: H9-N1-C2-C3 -55°; N1-C2-C3-C4 99°; C4-C5-N6-H14 37°, 0.0
- 2: H9-N1-C2-C3 66°; N1-C2-C3-C4 30°; C4-C5-N6-H14 -35°, 2.6

CC(=O)c1cccc(C#N)c1C(C)(C)C

- 1: C1-C2-C4-C5 83°; C8-C11-C12-C13 59°, 0.0
- 2: C1-C2-C4-C5 93°; C8-C11-C12-C13 55°, 0.1
- 3: C1-C2-C4-C5 -75°; C8-C11-C12-C13 -63°, 0.2